Electron affinities of radicals (computed, gas phase, 298.15 K, machine-learned potential, ±0.5 kcal/mol)

radical        anion           electron affinity (kcal/mol)
CCc1ncccc1[O]  CCc1ncccc1[O-]  57.7